**Isomers (calculated, isolated molecules, 298.15 K, ±0.014 eV)**

C18H35N3OSSi:

isomer: relative enthalpy (eV)
- C[Si](C)(CNC(=O)[C@@H]1NCC[C@@H]2CCCC[C@@H]21)[C@H]1C[C@@H](S)CCN1: 0.410
- C[Si](C)(CNC(=O)[C@@H]1NCC[C@@H]2CCCC[C@H]21)[C@@H]1C[C@H](S)CCN1: 0.172
- C[Si](C)(CNC(=O)[C@@H]1NCC[C@@H]2CCCC[C@H]21)[C@@H]1C[C@@H](S)CCN1: 0.080
- C[Si](C)(CNC(=O)[C@@H]1NCC[C@@H]2CCCC[C@@H]21)[C@@H]1C[C@@H](S)CCN1: 0.000

C10H22FN7S:

- NNCN1[C@@H](NN)CC[C@@H](F)[C@H]1/N=C\N1CCCS1: 0.299
- NNCN1[C@@H](NN)CC[C@@H](F)[C@@H]1/N=C\N1CCCS1: 0.242
- NNCN1[C@@H](NN)CC[C@@H](F)[C@@H]1/N=C/N1CCCS1: 0.025
- NNCN1[C@@H](NN)CC[C@@H](F)[C@H]1/N=C/N1CCCS1: 0.000